**Isomers, computed (gas phase, 298.15 K, ±0.2 kcal/mol)**

C6H10S

isomer: relative enthalpy (kcal/mol)
C=C(C)/C=C/CS: 0.0
C=C(C)/C=C\CS: 4.4

C11H14

C#CC[C@@H]1C[C@@H]1/C=C/C1CC1: 0.0
C#CC[C@@H]1C[C@H]1/C=C\C1CC1: 0.3
C#CC[C@@H]1C[C@@H]1/C=C\C1CC1: 1.2
C#CC[C@@H]1C[C@H]1/C=C/C1CC1: 1.3

C8H16O3S

CS(=O)(=O)[C@@H]1CCCC[C@H]1CO: 0.0
CS(=O)(=O)[C@@H]1CCCC[C@@H]1CO: 1.6

C14H18N2O5

NC(=O)c1ccccc1NC(=O)[C@H]1OC[C@H](CCO)CO1: 0.0
NC(=O)c1ccccc1NC(=O)[C@H]1OC[C@@H](CCO)CO1: 1.6

C14H18N2S

N#Cc1cc2c([nH]1)C[C@@H](S)[C@H]1CCCC[C@@H]1C2: 0.0
N#Cc1cc2c([nH]1)C[C@@H](S)[C@H]1CCCC[C@H]1C2: 0.0
N#Cc1cc2c([nH]1)C[C@@H](S)[C@@H]1CCCC[C@@H]1C2: 0.3
N#Cc1cc2c([nH]1)C[C@@H](S)[C@@H]1CCCC[C@H]1C2: 0.4

C13H19N3O2S3

O=S(=O)(c1cn[nH]c1/N=C/[C@@H]1CCCCS1)[C@@H]1CCSC1: 0.0
O=S(=O)(c1cn[nH]c1/N=C/[C@@H]1CCCCS1)[C@H]1CCSC1: 0.2
O=S(=O)(c1cn[nH]c1/N=C\[C@@H]1CCCCS1)[C@H]1CCSC1: 1.3
O=S(=O)(c1cn[nH]c1/N=C\[C@@H]1CCCCS1)[C@@H]1CCSC1: 1.5

C6H9BrO3

COC(=O)[C@@H]1CO[C@@H](Br)C1: 0.0
COC(=O)[C@@H]1CO[C@H](Br)C1: 0.4

C16H18N4O4

O=C(O[C@@H]1CCN1)[C@@H]1CCO[C@@]2(C#Cc3ccnnc3)CNO[C@@H]12: 0.0
O=C(O[C@@H]1CCN1)[C@@H]1CCO[C@]2(C#Cc3ccnnc3)CNO[C@H]12: 3.6
O=C(O[C@@H]1CCN1)[C@@H]1CCO[C@]2(C#Cc3ccnnc3)CNO[C@@H]12: 10.7
O=C(O[C@@H]1CCN1)[C@@H]1CCO[C@@]2(C#Cc3ccnnc3)CNO[C@H]12: 11.8